**Computed isomers (gas phase, 298.15 K)**

**C13H16N4O2S (±0.013 eV)**

isomer: relative enthalpy (eV)
- O[C@@H](NCCOc1nc[nH]n1)[C@@H]1CSc2ccccc21: 0.004
- O[C@@H](NCCOc1nc[nH]n1)[C@H]1CSc2ccccc21: 0.000

**C12H20N2O4Si (±0.04 eV)**

- COc1conc1C(=O)N[C@@H]1OCC[C@H]1[Si](C)(C)C: 0.504
- CCOc1c([Si](C)(C)CC(=O)OC)ccnc1NO: 0.000

**C12H10ClNS (±0.011 eV)**

- Clc1ccc([C@@H]2N[C@@H]2c2cccs2)cc1: 0.012
- Clc1ccc([C@@H]2N[C@H]2c2cccs2)cc1: 0.000